**Bond lengths and angles (computed, gas phase, atoms numbered as in the SMILES, hydrogens last)**

CC(=O)N[C@@]1(/C(Cl)=C(/N)[C@@H]2C[C@@H](F)C[C@H](Cl)C2)CC[C@@H](C)C1:

bond: length (Å)
C1-C2: 1.510
C2=O3: 1.220
C2-N4: 1.360
N4-C5: 1.471
C5-C6: 1.515
C6-Cl7: 1.767
C6=C8: 1.348
C8-N9: 1.391
C8-C10: 1.506
C10-C11: 1.532
C11-C12: 1.516
C12-F13: 1.398
C12-C14: 1.518
C14-C15: 1.518
C15-Cl16: 1.796
C15-C17: 1.516
C5-C18: 1.541
C18-C19: 1.526
C19-C20: 1.537
C20-C21: 1.521
C20-C22: 1.545
C22-C5: 1.546
C17-C10: 1.535

angle: value (degrees)
C1-C2-O3: 121.7
C1-C2-N4: 115.5
O3-C2-N4: 122.8
C2-N4-C5: 123.0
N4-C5-C6: 109.3
N4-C5-C18: 108.9
N4-C5-C22: 107.0
C6-C5-C18: 118.7
C6-C5-C22: 111.1
C18-C5-C22: 101.0
C5-C6-Cl7: 110.8
C5-C6-C8: 133.4
Cl7-C6-C8: 115.8
C6-C8-N9: 121.7

c1onc2c1CNCCCO2:

bond: length (Å)
C1:O2: 1.347
O2:N3: 1.392
N3:C4: 1.306
C4:C5: 1.424
C5-C6: 1.499
C6-N7: 1.457
N7-C8: 1.458
C8-C9: 1.544
C9-C10: 1.518
C10-O11: 1.437
C5:C1: 1.353
O11-C4: 1.347

angle: value (degrees)
O2-C1-C5: 111.0
C1-O2-N3: 108.9
O2-N3-C4: 104.7
N3-C4-C5: 113.4
N3-C4-O11: 121.9
C5-C4-O11: 124.7
C4-C5-C6: 126.3
C4-C5-C1: 102.0
C6-C5-C1: 131.6
C5-C6-N7: 116.4
C6-N7-C8: 116.9
N7-C8-C9: 117.6
C8-C9-C10: 115.1
C9-C10-O11: 113.5

Oc1cncnc1C(F)(F)F:

bond: length (Å)
O1-C2: 1.348
C2:C3: 1.402
C3:N4: 1.321
N4:C5: 1.340
C5:N6: 1.321
N6:C7: 1.337
C7-C8: 1.510
C8-F9: 1.354
C8-F10: 1.326
C8-F11: 1.327
C7:C2: 1.389

angle: value (degrees)
O1-C2-C3: 116.6
O1-C2-C7: 127.7
C3-C2-C7: 115.6
C2-C3-N4: 122.9
C3-N4-C5: 116.2
N4-C5-N6: 126.1
C5-N6-C7: 117.3
N6-C7-C8: 113.1
N6-C7-C2: 121.8
C8-C7-C2: 125.1
C7-C8-F9: 111.7
C7-C8-F10: 111.6
C7-C8-F11: 111.5
F9-C8-F10: 106.9

C#Cc1cc(CN[C@@H](C)O/C=N/O)cc(C)n1:

bond: length (Å)
C1#C2: 1.206
C2-C3: 1.437
C3:C4: 1.396
C4:C5: 1.388
C5-C6: 1.510
C6-N7: 1.457
N7-C8: 1.426
C8-C9: 1.508
C8-O10: 1.467
O10-C11: 1.333
C11=N12: 1.275
N12-O13: 1.415
C5:C14: 1.390
C14:C15: 1.394
C15-C16: 1.499
C15:N17: 1.338
N17:C3: 1.339

angle: value (degrees)
C1-C2-C3: 178.3
C2-C3-C4: 119.6
C2-C3-N17: 117.0
C4-C3-N17: 123.4
C3-C4-C5: 118.9
C4-C5-C6: 120.5
C4-C5-C14: 117.8
C6-C5-C14: 121.7
C5-C6-N7: 113.5
C6-N7-C8: 116.4
N7-C8-C9: 113.7
N7-C8-O10: 113.2
C9-C8-O10: 104.5
C8-O10-C11: 116.3

C#CC(CC)(OC)OC:

bond: length (Å)
C1#C2: 1.204
C2-C3: 1.478
C3-C4: 1.526
C4-C5: 1.519
C3-O6: 1.404
O6-C7: 1.420
C3-O8: 1.411
O8-C9: 1.419

angle: value (degrees)
C1-C2-C3: 177.3
C2-C3-C4: 110.6
C2-C3-O6: 111.2
C2-C3-O8: 105.0
C4-C3-O6: 105.5
C4-C3-O8: 113.3
O6-C3-O8: 111.4
C3-C4-C5: 113.1
C3-O6-C7: 114.6
C3-O8-C9: 114.3

CO[C@@H]1OC[C@@H]2CC[C@@H](C(C)C)C[C@@]2(Cl)O1:

bond: length (Å)
C1-O2: 1.418
O2-C3: 1.382
C3-O4: 1.373
O4-C5: 1.431
C5-C6: 1.510
C6-C7: 1.517
C7-C8: 1.529
C8-C9: 1.534
C9-C10: 1.537
C10-C11: 1.527
C10-C12: 1.527
C9-C13: 1.532
C13-C14: 1.514
C14-Cl15: 1.841
C14-O16: 1.393
O16-C3: 1.427
C14-C6: 1.521

angle: value (degrees)
C1-O2-C3: 113.1
O2-C3-O4: 108.6
O2-C3-O16: 112.0
O4-C3-O16: 113.6
C3-O4-C5: 113.2
O4-C5-C6: 107.6
C5-C6-C7: 117.0
C5-C6-C14: 109.2
C7-C6-C14: 111.2
C6-C7-C8: 110.0
C7-C8-C9: 113.7
C8-C9-C10: 111.6
C8-C9-C13: 110.6
C10-C9-C13: 110.9